Calculated positions (Å) and forces (meV/Å, ±9), distorted molecules. Atoms in the order of the SMILES, hydrogens last

## CC#C/C(=C/CC(C)=O)C1CC1

Energy above the relaxed shape: 2541 meV

C1: at (-2.772, -3.189, 0.080); force (-4490, -5610, -777)
C2: at (-1.968, -2.105, -0.046); force (5440, 8216, -568)
C3: at (-1.264, -1.031, -0.129); force (-4347, -6301, 986)
C4: at (-0.480, 0.128, -0.161); force (869, -3509, -4605)
C5: at (-0.616, 1.025, 0.725); force (3675, 5682, -339)
C6: at (0.232, 2.366, 0.672); force (-581, -1690, 2770)
C7: at (1.644, 2.139, 1.134); force (3379, -1726, 527)
C8: at (1.905, 1.611, 2.636); force (-5723, 3074, -2973)
O9: at (2.627, 2.225, 0.367); force (-2318, 183, 1381)
C10: at (0.407, 0.146, -1.378); force (2274, 3710, 1336)
C11: at (1.064, -1.059, -1.929); force (1542, -2354, 1755)
C12: at (0.054, -0.409, -2.709); force (2082, 2066, -267)
H13: at (-2.955, -3.742, -0.966); force (580, 1135, 1992)
H14: at (-3.899, -2.968, 0.387); force (2400, -227, -242)
H15: at (-2.362, -4.037, 0.754); force (-664, 1506, -856)
H16: at (-1.215, 0.942, 1.507); force (-2629, -516, 3188)
H17: at (0.382, 2.775, -0.268); force (-544, 906, -1848)
H18: at (-0.223, 3.039, 1.422); force (47, 54, -706)
H19: at (2.848, 1.406, 2.814); force (4327, -1564, 629)
H20: at (1.606, 2.460, 3.235); force (96, 453, 436)
H21: at (1.105, 0.918, 2.831); force (311, -937, 208)
H22: at (1.130, 1.052, -1.378); force (-1499, -1484, -157)
H23: at (0.804, -1.958, -1.367); force (-58, 25, -509)
H24: at (2.118, -1.046, -2.197); force (-325, 324, -10)
H25: at (-0.843, -0.814, -2.768); force (-3882, -1897, -513)
H26: at (0.395, 0.165, -3.525); force (39, 482, -837)

## C#CCN[C@H](Cc1ccccc1)C(=O)O

Energy above the relaxed shape: 1330 meV

C1: at (-1.342, 3.074, -1.818); force (-13, 5, -42)
C2: at (-1.043, 2.908, -0.662); force (0, 13, 25)
C3: at (-0.683, 2.688, 0.747); force (23, -34, -12)
N4: at (-0.109, 1.380, 1.044); force (279, -208, 36)
C5: at (1.155, 1.082, 0.367); force (916, -417, -175)
C6: at (1.027, 0.223, -0.900); force (-163, 127, -20)
C7: at (0.231, -1.032, -0.660); force (39, -12, -19)
C8: at (0.818, -2.153, -0.066); force (-34, 51, -14)
C9: at (0.064, -3.291, 0.192); force (-6, -4, -1)
C10: at (-1.288, -3.329, -0.140); force (28, 0, 5)
C11: at (-1.880, -2.222, -0.734); force (-8, -10, 5)
C12: at (-1.124, -1.082, -0.991); force (3, 23, -16)
C13: at (2.261, 0.380, 1.318); force (-18513, 8230, 5772)
O14: at (3.188, -0.031, 1.018); force (15521, -6913, -4592)
O15: at (1.729, 0.464, 2.627); force (1391, -607, -294)
H16: at (-1.606, 3.228, -2.835); force (4, -6, 6)
H17: at (-1.573, 2.816, 1.363); force (21, -15, -14)
H18: at (0.029, 3.452, 1.057); force (14, 15, 8)
H19: at (-0.784, 0.651, 0.835); force (35, 20, 21)
H20: at (1.621, 2.031, 0.088); force (-23, 15, -11)
H21: at (2.035, -0.021, -1.231); force (24, -23, -62)
H22: at (0.545, 0.821, -1.672); force (13, -47, -62)
H23: at (1.869, -2.129, 0.190); force (-16, -43, -10)
H24: at (0.533, -4.151, 0.649); force (1, -12, 5)
H25: at (-1.871, -4.217, 0.057); force (2, 0, 3)
H26: at (-2.927, -2.246, -1.004); force (-1, 4, 1)
H27: at (-1.585, -0.223, -1.466); force (11, -10, 11)
H28: at (0.838, 0.870, 2.587); force (454, -138, -556)

## CS/C(O)=C/C(=O)C[Si](C)(C)C

Energy above the relaxed shape: 370 meV

C1: at (4.042, -2.293, -2.354); force (6, 14, 5)
S2: at (3.542, -0.667, -1.762); force (-1, -13, 1)
C3: at (2.271, -1.105, -0.652); force (8, -14, -1)
O4: at (1.997, -2.386, -0.540); force (-14, 25, 6)
C5: at (1.596, -0.144, 0.057); force (-16, -16, 26)
C6: at (0.544, -0.547, 0.944); force (-129, -77, 3)
O7: at (0.239, -1.754, 1.085); force (46, -36, -35)
C8: at (-0.236, 0.497, 1.664); force (-3415, -4928, -1121)
Si9: at (-1.751, 1.053, 0.666); force (-35, -92, -13)
C10: at (-1.178, 1.870, -0.912); force (4, -9, 4)
C11: at (-2.805, -0.433, 0.285); force (-8, 20, -27)
C12: at (-2.688, 2.278, 1.718); force (10, 15, 11)
H13: at (3.210, -2.799, -2.831); force (-7, -2, -3)
H14: at (4.829, -2.106, -3.080); force (6, 2, -4)
H15: at (4.428, -2.895, -1.538); force (-5, 1, 3)
H16: at (1.234, -2.413, 0.141); force (2, 7, 5)
H17: at (1.854, 0.896, -0.060); force (8, 19, -7)
H18: at (-0.594, 0.079, 2.606); force (-59, -65, -37)
H19: at (0.306, 1.269, 1.843); force (3603, 5149, 1171)
H20: at (-0.531, 2.723, -0.704); force (5, 13, -6)
H21: at (-2.031, 2.233, -1.489); force (3, -3, 3)
H22: at (-0.621, 1.172, -1.539); force (-6, 6, 4)
H23: at (-3.676, -0.148, -0.308); force (-1, -7, 6)
H24: at (-2.241, -1.179, -0.275); force (6, 0, 1)
H25: at (-3.158, -0.909, 1.200); force (-6, -4, 13)
H26: at (-3.575, 2.637, 1.195); force (3, 3, 0)
H27: at (-3.014, 1.825, 2.655); force (4, 2, -7)
H28: at (-2.071, 3.145, 1.961); force (-12, -8, -1)

## C#CC[C@H](C=C)OC(C)=N

Energy above the relaxed shape: 402 meV

C1: at (-0.700, 1.941, -3.358); force (789, -1683, 1823)
C2: at (-0.325, 1.098, -2.545); force (-1007, 1247, -1930)
C3: at (0.073, 0.046, -1.614); force (397, 3444, 1038)
C4: at (-0.085, 0.614, -0.174); force (-588, -1610, 645)
C5: at (0.741, 1.784, 0.169); force (368, -1536, 271)
C6: at (1.657, 1.833, 1.117); force (1000, 1804, 432)
O7: at (0.288, -0.477, 0.747); force (-8, 968, -749)
C8: at (-0.626, -1.420, 0.953); force (-135, -834, 1126)
C9: at (-0.105, -2.449, 1.937); force (1295, -174, -436)
N10: at (-1.782, -1.402, 0.433); force (-650, -391, -90)
H11: at (-1.035, 2.698, -4.008); force (-71, 237, -250)
H12: at (-0.525, -0.784, -1.673); force (-1403, -2008, -371)
H13: at (1.091, -0.163, -1.787); force (1249, -564, -76)
H14: at (-1.155, 0.842, -0.010); force (449, -188, -117)
H15: at (0.617, 2.561, -0.495); force (-298, 1842, -1176)
H16: at (1.865, 1.029, 1.780); force (19, -494, 325)
H17: at (2.236, 2.783, 1.269); force (-623, -1118, -190)
H18: at (0.807, -2.958, 1.497); force (-993, 593, 483)
H19: at (-0.849, -3.209, 2.141); force (-92, 14, 42)
H20: at (0.222, -1.971, 2.878); force (-230, -171, -492)
H21: at (-2.341, -2.200, 0.776); force (533, 620, -307)